Calculated effects of one substituent (gas phase, 298.15 K, ±0.6 kcal/mol)

**Bond dissociation enthalpy**

substituent	molecule	product	bond dissociation enthalpy (kcal/mol)
amino	NCC(=O)CCc1ccccc1	N[CH]C(=O)CCc1ccccc1 + [H]	77.3
ethynyl	C#CCC(=O)CCc1ccccc1	C#C[CH]C(=O)CCc1ccccc1 + [H]	84.2
methylsulfonyloxy	CS(=O)(=O)OCC(=O)CCc1ccccc1	CS(=O)(=O)O[CH]C(=O)CCc1ccccc1 + [H]	88.5
bromo	O=C(CBr)CCc1ccccc1	O=C([CH]Br)CCc1ccccc1 + [H]	91.6
carboxymethyl	O=C(O)CCC(=O)CCc1ccccc1	O=C(O)C[CH]C(=O)CCc1ccccc1 + [H]	92.8

**Deprotonation enthalpy**

substituent	molecule	product	deprotonation enthalpy (kcal/mol)
carboxy	CS(=O)(=O)CC(=O)NCC(=O)O	CS(=O)(=O)[CH-]C(=O)NCC(=O)O	327.2
methylsulfonyl	CS(=O)(=O)CNC(=O)CS(C)(=O)=O	CS(=O)(=O)[CH-]C(=O)NCS(C)(=O)=O	332.4
hydroxymethyl	CS(=O)(=O)CC(=O)NCCO	CS(=O)(=O)[CH-]C(=O)NCCO	337.7
fluoro	CS(=O)(=O)CC(=O)NCF	CS(=O)(=O)[CH-]C(=O)NCF	337.8
chloro	CS(=O)(=O)CC(=O)NCCl	CS(=O)(=O)[CH-]C(=O)NCCl	338.7

substituent	molecule	product	deprotonation enthalpy (kcal/mol)
carboxy	CC(=O)NCNS(=O)(=O)CC(=O)O	CC(=O)NC[N-]S(=O)(=O)CC(=O)O	328.4
fluoro	CC(=O)NCNS(=O)(=O)CF	CC(=O)NC[N-]S(=O)(=O)CF	334.2
aminomethyl	CC(=O)NCNS(=O)(=O)CCN	CC(=O)NC[N-]S(=O)(=O)CCN	336.8
methylthio	CSCS(=O)(=O)NCNC(C)=O	CSCS(=O)(=O)[N-]CNC(C)=O	337.2
benzyl	CC(=O)NCNS(=O)(=O)CCc1ccccc1	CC(=O)NC[N-]S(=O)(=O)CCc1ccccc1	338.1